## Computed conformers (gas phase, atoms numbered as in the SMILES, hydrogens last, ±0.004 eV)

### CN(C)[C@@H]1CCC[C@H](Cc2ncco2)[C@@H]1Cc1cnno1

conformer	shape	relative energy (eV)
1	C1-N2-C4-C5 -177°; C7-C8-C9-C10 175°; C8-C9-C10-N11 -23°; C8-C15-C16-C17 85°; C15-C16-C17-C18 48°; N2 on C4 equatorial; C9 on C8 equatorial; C16 on C15 axial	0.000
2	C1-N2-C4-C5 -37°; C7-C8-C9-C10 -175°; C8-C9-C10-N11 107°; C8-C15-C16-C17 159°; C15-C16-C17-C18 -61°; N2 on C4 equatorial; C9 on C8 equatorial; C16 on C15 axial	0.068
3	C1-N2-C4-C5 -167°; C7-C8-C9-C10 -169°; C8-C9-C10-N11 116°; C8-C15-C16-C17 152°; C15-C16-C17-C18 127°; N2 on C4 equatorial; C9 on C8 equatorial; C16 on C15 axial	0.074
4	C1-N2-C4-C5 -178°; C7-C8-C9-C10 63°; C8-C9-C10-N11 65°; C8-C15-C16-C17 84°; C15-C16-C17-C18 -135°; N2 on C4 equatorial; C9 on C8 equatorial; C16 on C15 axial	0.075
5	C1-N2-C4-C5 -169°; C7-C8-C9-C10 69°; C8-C9-C10-N11 -108°; C8-C15-C16-C17 140°; C15-C16-C17-C18 117°; N2 on C4 equatorial; C9 on C8 equatorial; C16 on C15 axial	0.088

### CN(C)[C@@H]1CCC[C@](Cl)(Br)C1

conformer	shape	relative energy (eV)
1	C1-N2-C4-C5 72°; N2 on C4 equatorial; Cl9 on C8 axial; Br10 on C8 equatorial	0.000
2	C1-N2-C4-C5 -179°; N2 on C4 equatorial; Cl9 on C8 axial; Br10 on C8 equatorial	0.022
3	C1-N2-C4-C5 -57°; N2 on C4 axial; Cl9 on C8 equatorial; Br10 on C8 axial	0.142
4	C1-N2-C4-C5 -157°	0.256
5	C1-N2-C4-C5 -177°	0.260

### CN(C)[C@@H]1CCC[C@@H](F)[C@@H]1OCc1ccc(C#N)nc1

conformer	shape	relative energy (eV)
1	C1-N2-C4-C5 -44°; C8-C10-O11-C12 145°; C10-O11-C12-C13 179°; O11-C12-C13-C14 -29°; N2 on C4 equatorial; F9 on C8 axial; O11 on C10 axial	0.000
2	C1-N2-C4-C5 -161°; C8-C10-O11-C12 159°; C10-O11-C12-C13 -62°; O11-C12-C13-C14 133°; N2 on C4 equatorial; F9 on C8 axial; O11 on C10 axial	0.008
3	C1-N2-C4-C5 37°; C8-C10-O11-C12 127°; C10-O11-C12-C13 -71°; O11-C12-C13-C14 119°; N2 on C4 equatorial; F9 on C8 axial; O11 on C10 axial	0.009
4	C1-N2-C4-C5 -174°; C8-C10-O11-C12 84°; C10-O11-C12-C13 75°; O11-C12-C13-C14 74°; N2 on C4 equatorial; F9 on C8 axial; O11 on C10 axial	0.039
5	C1-N2-C4-C5 -55°; C8-C10-O11-C12 94°; C10-O11-C12-C13 180°; O11-C12-C13-C14 106°; N2 on C4 axial; F9 on C8 equatorial; O11 on C10 equatorial	0.062

### CN(C)[C@@H]1CCC[C@@H](F)[C@H]1OCc1ccc(C#N)nc1

conformer	shape	relative energy (eV)
1	C1-N2-C4-C5 -54°; C8-C10-O11-C12 -93°; C10-O11-C12-C13 -67°; O11-C12-C13-C14 131°; N2 on C4 axial; F9 on C8 equatorial; O11 on C10 axial	0.000
2	C1-N2-C4-C5 -55°; C8-C10-O11-C12 -150°; C10-O11-C12-C13 73°; O11-C12-C13-C14 33°; N2 on C4 axial; F9 on C8 equatorial; O11 on C10 axial	0.009
3	C1-N2-C4-C5 -179°; C8-C10-O11-C12 -80°; C10-O11-C12-C13 -164°; O11-C12-C13-C14 29°; N2 on C4 axial; F9 on C8 equatorial; O11 on C10 axial	0.022
4	C1-N2-C4-C5 -179°; C8-C10-O11-C12 -93°; C10-O11-C12-C13 172°; O11-C12-C13-C14 100°; N2 on C4 axial; F9 on C8 equatorial; O11 on C10 axial	0.042
5	C1-N2-C4-C5 -177°; C8-C10-O11-C12 -151°; C10-O11-C12-C13 70°; O11-C12-C13-C14 -143°; N2 on C4 axial; F9 on C8 equatorial; O11 on C10 axial	0.064

### CN(C)[C@@H]1CCC[C@@H](NS(=O)(=O)c2ccnnc2)C1

conformer	shape	relative energy (eV)
1	C1-N2-C4-C5 -54°; C7-C8-N9-S10 -115°; C8-N9-S10-O11 54°; N9-S10-C13-C14 108°; N2 on C4 axial; N9 on C8 equatorial	0.000
2	C1-N2-C4-C5 178°; C7-C8-N9-S10 -151°; C8-N9-S10-O11 -23°; N9-S10-C13-C14 91°; N2 on C4 axial; N9 on C8 equatorial	0.018
3	C1-N2-C4-C5 -59°; C7-C8-N9-S10 -153°; C8-N9-S10-O11 -161°; N9-S10-C13-C14 86°; N2 on C4 axial; N9 on C8 equatorial	0.019
4	C1-N2-C4-C5 -177°; C7-C8-N9-S10 -152°; C8-N9-S10-O11 38°; N9-S10-C13-C14 105°; N2 on C4 equatorial; N9 on C8 axial	0.065
5	C1-N2-C4-C5 -54°; C7-C8-N9-S10 -92°; C8-N9-S10-O11 27°; N9-S10-C13-C14 105°; N2 on C4 equatorial; N9 on C8 axial	0.125

### CN(C)[C@@H]1CCC[C@@H](S(N)(=O)=O)[C@@H]2NCCC[C@H]2N1

conformer	shape	relative energy (eV)
1	C1-N2-C4-C5 -46°; C7-C8-S9-N10 -161°; C8-S9-N10-H34 154°; C8 on C13 equatorial; N19 on C18 equatorial; hydrogen bond N10-H···N14 2.26 Å	0.000
2	C1-N2-C4-C5 -168°; C7-C8-S9-N10 -160°; C8-S9-N10-H34 151°; C8 on C13 equatorial; N19 on C18 equatorial	0.012
3	C1-N2-C4-C5 -45°; C7-C8-S9-N10 89°; C8-S9-N10-H34 -73°; C8 on C13 equatorial; N19 on C18 equatorial; hydrogen bond N10-H···N14 2.20 Å	0.035
4	C1-N2-C4-C5 -168°; C7-C8-S9-N10 -47°; C8-S9-N10-H34 -125°; C8 on C13 equatorial; N19 on C18 equatorial	0.170